Conformers (computed, isolated molecules, atoms numbered as in the SMILES, hydrogens last, ±0.004 eV)

COc1ccnc(B(O)OC(=O)Nc2nnccc2S(C)(=O)=O)c1:

conformer	shape	relative energy (eV)
1	C1-O2-C3-C4 -180°; N6-C7-B8-O9 -14°; C7-B8-O9-H30 -178°; C7-B8-O10-C11 174°; B8-O10-C11-O12 4°; hydrogen bond O9-H···O12 1.91 Å; hydrogen bond N13-H···O22 2.06 Å	0.000
2	C1-O2-C3-C4 0°; N6-C7-B8-O9 171°; C7-B8-O9-H30 -177°; C7-B8-O10-C11 180°; B8-O10-C11-O12 -12°; hydrogen bond O9-H···O12 1.90 Å; hydrogen bond N13-H···O22 2.18 Å	0.057
3	C1-O2-C3-C4 0°; N6-C7-B8-O9 162°; C7-B8-O9-H30 178°; C7-B8-O10-C11 -26°; B8-O10-C11-O12 -61°; hydrogen bond N13-H···O23 2.07 Å	0.213
4	C1-O2-C3-C4 0°; N6-C7-B8-O9 173°; C7-B8-O9-H30 -177°; C7-B8-O10-C11 179°; B8-O10-C11-O12 -7°; hydrogen bond O9-H···O12 1.87 Å; hydrogen bond N13-H···O22 1.99 Å	0.221

COc1ccnc(/C=N\O)c1C(N)=O:

conformer	shape	relative energy (eV)
1	C1-O2-C3-C4 3°; N6-C7-C8-N9 2°; C8-N9-O10-H21 -1°; C7-C11-C12-N13 128°; C11-C12-N13-H22 172°; hydrogen bond O10-H···N6 1.72 Å	0.000
2	C1-O2-C3-C4 -2°; N6-C7-C8-N9 -123°; C8-N9-O10-H21 -178°; C7-C11-C12-N13 -141°; C11-C12-N13-H22 -21°	0.114
3	C1-O2-C3-C4 -3°; N6-C7-C8-N9 -100°; C8-N9-O10-H21 173°; C7-C11-C12-N13 -72°; C11-C12-N13-H22 16°; hydrogen bond N13-H···O10 2.07 Å	0.117
4	C1-O2-C3-C4 -107°; N6-C7-C8-N9 -2°; C8-N9-O10-H21 1°; C7-C11-C12-N13 -129°; C11-C12-N13-H22 -16°; hydrogen bond O10-H···N6 1.72 Å	0.125

COc1ccnc(N(CBr)C(N)=O)n1:

conformer	shape	relative energy (eV)
1	C1-O2-C3-C4 -178°; N6-C7-N8-C9 179°; C7-N8-C9-Br10 -79°; C7-N8-C11-N12 -6°; N8-C11-N12-H22 180°; hydrogen bond N12-H···N6 1.86 Å	0.000
2	C1-O2-C3-C4 179°; N6-C7-N8-C9 -8°; C7-N8-C9-Br10 -80°; C7-N8-C11-N12 -9°; N8-C11-N12-H22 13°; hydrogen bond N12-H···N14 1.88 Å	0.096
3	C1-O2-C3-C4 0°; N6-C7-N8-C9 -9°; C7-N8-C9-Br10 -80°; C7-N8-C11-N12 -8°; N8-C11-N12-H22 176°; hydrogen bond N12-H···N14 1.88 Å	0.194

COc1ccnc(NN)c1:

conformer	shape	relative energy (eV)
1	C1-O2-C3-C4 179°; N6-C7-N8-N9 15°; C7-N8-N9-H17 -89°	0.000
2	C1-O2-C3-C4 1°; N6-C7-N8-N9 16°; C7-N8-N9-H17 -88°	0.023
3	C1-O2-C3-C4 -179°; N6-C7-N8-N9 -157°; C7-N8-N9-H17 95°	0.028
4	C1-O2-C3-C4 0°; N6-C7-N8-N9 -158°; C7-N8-N9-H17 -82°	0.033
5	C1-O2-C3-C4 178°; N6-C7-N8-N9 157°; C7-N8-N9-H17 -36°	0.042